# Computed enthalpies of isomers (isolated molecules, 298.15 K)

## C6H9NO2 (±0.8 kJ/mol)

{"isomer": "N#CC/C=C\\OCCO", "relative_enthalpy_kj_per_mol": 0}
{"isomer": "N#CC/C=C/OCCO", "relative_enthalpy_kj_per_mol": 3}

## C14H14O2S (±1.1 kJ/mol)

{"isomer": "COc1ccc(CO/C=C\\c2cccs2)cc1", "relative_enthalpy_kj_per_mol": 0}
{"isomer": "COc1ccc(CO/C=C/c2cccs2)cc1", "relative_enthalpy_kj_per_mol": 6}

## C6H8BClO2 (±1.9 kJ/mol)

{"isomer": "OB(O)[C@H]1C=C[C@@H](Cl)C=C1", "relative_enthalpy_kj_per_mol": 0}
{"isomer": "OB(O)/C=C/C=C/C=C\\Cl", "relative_enthalpy_kj_per_mol": 61}